# Conformers (calculated, gas phase, atoms numbered as in the SMILES, hydrogens last, machine-learned potential, ±0.4 kJ/mol)

## F[C@H]1C[C@@H]1/C=C/CCl

| conformer | shape | ΔE (kJ/mol) |
| --- | --- | --- |
| 1 | C3-C4-C5-C6 16°; C5-C6-C7-Cl8 117° | 0.00 |
| 2 | C3-C4-C5-C6 14°; C5-C6-C7-Cl8 -118° | 0.97 |
| 3 | C3-C4-C5-C6 -97°; C5-C6-C7-Cl8 0° | 7.27 |

## F[C@H]1C[C@@H]1/C=C\CCl

| conformer | shape | ΔE (kJ/mol) |
| --- | --- | --- |
| 1 | C3-C4-C5-C6 46°; C5-C6-C7-Cl8 -110° | 0.00 |
| 2 | C3-C4-C5-C6 72°; C5-C6-C7-Cl8 110° | 4.91 |
| 3 | C3-C4-C5-C6 -41°; C5-C6-C7-Cl8 -102° | 9.73 |

## F[C@H]1C[C@@H]1/C=C\Cl

| conformer | shape | ΔE (kJ/mol) |
| --- | --- | --- |
| 1 | C3-C4-C5-C6 75° | 0.00 |
| 2 | C3-C4-C5-C6 -39° | 0.74 |

## F[C@H]1C[C@@H]1/C=C\c1ccc(C(F)(F)F)cc1

| conformer | shape | ΔE (kJ/mol) |
| --- | --- | --- |
| 1 | C3-C4-C5-C6 167°; C5-C6-C7-C8 36°; C9-C10-C11-F12 -22° | 0.00 |
| 2 | C3-C4-C5-C6 157°; C5-C6-C7-C8 40°; C9-C10-C11-F12 -69° | 0.10 |
| 3 | C3-C4-C5-C6 -120°; C5-C6-C7-C8 -28°; C9-C10-C11-F12 -58° | 3.24 |
| 4 | C3-C4-C5-C6 -117°; C5-C6-C7-C8 149°; C9-C10-C11-F12 -163° | 3.31 |
| 5 | C3-C4-C5-C6 43°; C5-C6-C7-C8 -147°; C9-C10-C11-F12 -108° | 4.28 |